## Calculated bond strengths of O=C1CC(c2ccc(F)cc2)N1 (isolated molecules, 298.15 K, machine-learned potential, ±0.5 kcal/mol)

{"bond": "C-C", "radicals_formed": "O=C1C[CH]N1 + Fc1cc[c]cc1", "bond_dissociation_enthalpy_kcal_per_mol": 103.0}
{"bond": "C-F", "radicals_formed": "O=C1CC(c2cc[c]cc2)N1 + [F]", "bond_dissociation_enthalpy_kcal_per_mol": 126.6}
{"bond": "C-H", "radicals_formed": "O=C1[CH]C(c2ccc(F)cc2)N1 + [H]", "bond_dissociation_enthalpy_kcal_per_mol": 101.2}
{"bond": "C-H", "radicals_formed": "O=C1C[C](c2ccc(F)cc2)N1 + [H]", "bond_dissociation_enthalpy_kcal_per_mol": 86.6}
{"bond": "C-H", "radicals_formed": "O=C1CC(c2[c]cc(F)cc2)N1 + [H]", "bond_dissociation_enthalpy_kcal_per_mol": 113.1}
{"bond": "C-H", "radicals_formed": "O=C1CC(c2c[c]c(F)cc2)N1 + [H]", "bond_dissociation_enthalpy_kcal_per_mol": 115.2}
{"bond": "N-H", "radicals_formed": "O=C1CC(c2ccc(F)cc2)[N]1 + [H]", "bond_dissociation_enthalpy_kcal_per_mol": 109.4}